**Vibrations, computed (gas phase, harmonic)**

CC(C)(C)c1ccc(C2CC2)o1, C11H16O

Vibrational wavenumbers, cm⁻¹: 34, 69, 106, 107, 169, 212, 226, 278, 284, 320, 326, 336, 388, 415, 446, 483, 577, 659, 670, 712, 791, 794, 827, 840, 841, 902, 920, 947, 958, 966, 968, 984, 1027, 1052, 1054, 1056, 1076, 1082, 1127, 1161, 1209, 1209, 1224, 1246, 1259, 1280, 1324, 1377, 1396, 1396, 1405, 1427, 1469, 1484, 1494, 1496, 1507, 1508, 1509, 1526, 1621, 1661, 3030, 3031, 3035, 3106, 3108, 3113, 3114, 3118, 3122, 3149, 3153, 3191, 3239, 3252, 3255, 3268
Zero-point energy: 153.7 kcal/mol
Entropy at 298.15 K (vibrations below 60 cm^-1 counted as 60): 452.8 J/(mol K)
Rotational constants (GHz): 1.794, 0.596, 0.515

CC(C)(C)c1ccc(Cl)o1, C8H11ClO

Vibrational wavenumbers, cm⁻¹: 46, 113, 142, 215, 233, 268, 288, 290, 319, 338, 361, 428, 473, 521, 604, 620, 706, 794, 840, 846, 949, 954, 962, 964, 968, 1029, 1053, 1056, 1150, 1186, 1231, 1248, 1264, 1319, 1374, 1399, 1403, 1429, 1485, 1495, 1496, 1509, 1510, 1525, 1569, 1640, 3032, 3033, 3037, 3109, 3111, 3114, 3117, 3122, 3125, 3266, 3282
Zero-point energy: 108.6 kcal/mol
Entropy at 298.15 K (vibrations below 60 cm^-1 counted as 60): 414.0 J/(mol K)
Rotational constants (GHz): 2.466, 0.654, 0.583

CC(C)(C)c1ccc(Oc2ccccc2)o1, C14H16O2

Vibrational wavenumbers, cm⁻¹: 23, 32, 41, 82, 127, 155, 221, 227, 276, 280, 288, 294, 327, 344, 368, 412, 417, 436, 504, 526, 571, 584, 618, 663, 700, 706, 756, 769, 800, 836, 836, 842, 848, 908, 948, 959, 966, 967, 980, 999, 1004, 1018, 1028, 1045, 1054, 1055, 1101, 1158, 1171, 1187, 1221, 1239, 1247, 1262, 1288, 1324, 1325, 1356, 1383, 1398, 1404, 1428, 1485, 1493, 1494, 1496, 1509, 1509, 1526, 1528, 1617, 1644, 1648, 1676, 3030, 3032, 3036, 3106, 3110, 3113, 3115, 3120, 3124, 3185, 3193, 3202, 3209, 3215, 3265, 3280
Zero-point energy: 167.7 kcal/mol
Entropy at 298.15 K (vibrations below 60 cm^-1 counted as 60): 503.9 J/(mol K)
Rotational constants (GHz): 1.173, 0.282, 0.261

CC(C)(C)c1ccco1, C8H12O

Vibrational wavenumbers, cm⁻¹: 58, 137, 198, 228, 279, 289, 328, 331, 336, 423, 476, 590, 610, 709, 746, 817, 839, 875, 899, 940, 949, 960, 967, 1028, 1052, 1055, 1107, 1144, 1197, 1240, 1248, 1276, 1321, 1398, 1398, 1418, 1428, 1485, 1494, 1496, 1508, 1509, 1524, 1555, 1634, 3031, 3032, 3036, 3108, 3110, 3114, 3115, 3122, 3125, 3259, 3270, 3291
Zero-point energy: 114.5 kcal/mol
Entropy at 298.15 K (vibrations below 60 cm^-1 counted as 60): 385.2 J/(mol K)
Rotational constants (GHz): 3.095, 1.251, 1.105

CC(C)c1ccc([C@@H]2CO2)o1, C9H12O2

Vibrational wavenumbers, cm⁻¹: 43, 47, 120, 126, 176, 224, 236, 269, 290, 379, 394, 446, 524, 617, 658, 683, 705, 808, 858, 869, 892, 896, 935, 972, 975, 982, 1029, 1035, 1098, 1105, 1144, 1158, 1174, 1177, 1228, 1238, 1245, 1273, 1343, 1353, 1389, 1405, 1422, 1454, 1497, 1499, 1509, 1520, 1525, 1617, 1659, 3022, 3036, 3038, 3110, 3112, 3115, 3123, 3129, 3146, 3214, 3260, 3273
Zero-point energy: 121.2 kcal/mol
Entropy at 298.15 K (vibrations below 60 cm^-1 counted as 60): 428.4 J/(mol K)
Rotational constants (GHz): 3.093, 0.569, 0.511

CC(C)c1ccc(CF)o1, C8H11FO

Vibrational wavenumbers, cm⁻¹: 42, 73, 115, 150, 190, 237, 272, 292, 327, 401, 440, 472, 612, 653, 696, 764, 807, 863, 895, 936, 956, 980, 987, 1006, 1032, 1042, 1105, 1146, 1181, 1236, 1237, 1265, 1295, 1345, 1361, 1400, 1406, 1421, 1424, 1498, 1499, 1501, 1510, 1520, 1606, 1656, 3025, 3037, 3039, 3075, 3111, 3115, 3123, 3131, 3134, 3257, 3271
Zero-point energy: 110.3 kcal/mol
Entropy at 298.15 K (vibrations below 60 cm^-1 counted as 60): 414.0 J/(mol K)
Rotational constants (GHz): 2.908, 0.726, 0.638